# Binding of pairs of molecules (calculated, gas phase, best geometry found, against the relaxed molecules far apart, machine-learned potential, ±0.1 kcal/mol)

pair: interaction energy (kcal/mol)
COCO[SiH3] with c1ccccc1: -2.1
CC(C)CCF with Br: -3.9
C=CC/C=N/C with c1ccoc1: -4.1
CC(=N)CN with C#N: -7.2
[Br-] with C1CCOC1: -9.7
NC(N)=O with OO: -12.5

25
COCO[SiH3] and c1ccccc1, interaction energy -2.1 kcal/mol
C -0.78 -0.97 -3.49
O -0.29 -1.35 -2.22
C 0.84 -0.63 -1.86
O 0.52 0.72 -1.66
Si 1.33 1.71 -0.63
H -1.62 -1.62 -3.71
H -1.11 0.07 -3.49
H -0.01 -1.10 -4.25
H 1.20 -1.08 -0.93
H 1.60 -0.71 -2.64
H 1.62 1.01 0.64
H 0.46 2.88 -0.41
H 2.60 2.16 -1.22
C -0.85 1.16 2.67
C 0.07 0.36 3.33
C 0.39 -0.90 2.82
C -0.21 -1.34 1.65
C -1.13 -0.54 0.98
C -1.45 0.72 1.50
H -1.10 2.14 3.07
H 0.54 0.70 4.24
H 1.10 -1.53 3.33
H 0.03 -2.32 1.25
H -1.58 -0.88 0.06
H -2.16 1.34 0.98

19
CC(C)CCF and Br, interaction energy -3.9 kcal/mol
C 0.04 0.08 1.53
C -0.87 0.29 0.32
C -1.25 1.76 0.19
C -0.23 -0.19 -0.99
C 0.07 -1.67 -1.07
F 1.21 -1.99 -0.31
H 0.28 -0.97 1.70
H 0.98 0.62 1.39
H -0.43 0.48 2.43
H -1.78 -0.29 0.47
H -0.35 2.37 0.05
H -1.91 1.92 -0.66
H -1.75 2.11 1.09
H -0.92 0.03 -1.81
H 0.68 0.37 -1.19
H -0.74 -2.28 -0.68
H 0.29 -1.97 -2.09
Br 3.85 0.18 -0.18
H 2.83 -0.81 -0.18

24
C=CC/C=N/C and c1ccoc1, interaction energy -4.1 kcal/mol
C 1.22 2.78 0.52
C 0.65 1.62 0.20
C -0.05 1.36 -1.10
C 0.66 0.31 -1.90
N 0.15 -0.83 -2.13
C 0.95 -1.77 -2.90
H 1.71 2.93 1.47
H 1.20 3.63 -0.16
H 0.68 0.80 0.90
H -0.09 2.28 -1.68
H -1.07 1.02 -0.92
H 1.67 0.57 -2.26
H 1.91 -1.35 -3.21
H 0.39 -2.07 -3.78
H 1.12 -2.66 -2.30
C -0.64 -1.79 2.08
C -1.07 -0.94 3.15
C -1.86 0.00 2.59
O -1.96 -0.19 1.25
C -1.20 -1.29 0.95
H 0.00 -2.65 2.14
H -0.83 -1.03 4.20
H -2.40 0.84 2.98
H -1.15 -1.55 -0.09